# Calculated conformers (isolated molecules, atoms numbered as in the SMILES, hydrogens last, machine-learned potential, ±0.1 kcal/mol)

## CC(C)(C)[C@@H](N)CC=O

conformer,shape,relative energy (kcal/mol)
1,C1-C2-C5-N6 175°; C2-C5-N6-H20 -174°; C2-C5-C7-C8 171°; C5-C7-C8-O9 2°; hydrogen bond N6-H···O9 2.28 Å,0.00
2,C1-C2-C5-N6 60°; C2-C5-N6-H20 76°; C2-C5-C7-C8 171°; C5-C7-C8-O9 -5°,0.84
3,C1-C2-C5-N6 -67°; C2-C5-N6-H20 164°; C2-C5-C7-C8 164°; C5-C7-C8-O9 92°,1.09
4,C1-C2-C5-N6 -58°; C2-C5-N6-H20 77°; C2-C5-C7-C8 172°; C5-C7-C8-O9 105°,1.80
5,C1-C2-C5-N6 -178°; C2-C5-N6-H20 -177°; C2-C5-C7-C8 92°; C5-C7-C8-O9 12°,2.69

## CC(C)C/C(O)=C/Oc1ccccc1

conformer,shape,relative energy (kcal/mol)
1,C1-C2-C4-C5 60°; C2-C4-C5-O6 61°; C4-C5-O6-H24 179°; C5-C7-O8-C9 -131°; C7-O8-C9-C10 17°,0.00
2,C1-C2-C4-C5 -176°; C2-C4-C5-O6 62°; C4-C5-O6-H24 -178°; C5-C7-O8-C9 134°; C7-O8-C9-C10 -17°,0.22
3,C1-C2-C4-C5 56°; C2-C4-C5-O6 72°; C4-C5-O6-H24 -179°; C5-C7-O8-C9 137°; C7-O8-C9-C10 161°,1.67
4,C1-C2-C4-C5 -71°; C2-C4-C5-O6 171°; C4-C5-O6-H24 177°; C5-C7-O8-C9 -133°; C7-O8-C9-C10 -162°,1.79

## CC(C)C/C(O)=C\Oc1ccccc1

conformer,shape,relative energy (kcal/mol)
1,C1-C2-C4-C5 59°; C2-C4-C5-O6 61°; C4-C5-O6-H24 178°; C5-C7-O8-C9 121°; C7-O8-C9-C10 -11°,0.00
2,C1-C2-C4-C5 174°; C2-C4-C5-O6 -66°; C4-C5-O6-H24 176°; C5-C7-O8-C9 121°; C7-O8-C9-C10 167°,0.25
3,C1-C2-C4-C5 -60°; C2-C4-C5-O6 -64°; C4-C5-O6-H24 -3°; C5-C7-O8-C9 -124°; C7-O8-C9-C10 13°,0.81
4,C1-C2-C4-C5 -175°; C2-C4-C5-O6 66°; C4-C5-O6-H24 18°; C5-C7-O8-C9 -132°; C7-O8-C9-C10 -164°,1.00
5,C1-C2-C4-C5 -60°; C2-C4-C5-O6 83°; C4-C5-O6-H24 -178°; C5-C7-O8-C9 -125°; C7-O8-C9-C10 -164°,1.31